Electron affinities of radicals (computed, gas phase, 298.15 K, from a machine-learned potential, ±2 kJ/mol)

radical: anion, electron affinity (kJ/mol)
CN(C)c1cscc1[NH]: CN(C)c1cscc1[NH-], 136.5
[CH2]S(=O)(=O)c1cscc1N(C)C: [CH2-]S(=O)(=O)c1cscc1N(C)C, 227.5
COC(=O)c1cscc1C([NH])=O: COC(=O)c1cscc1C([NH-])=O, 308.3
COC(=O)c1cscc1C([O])=O: COC(=O)c1cscc1C(=O)[O-], 369.0